**Enthalpies of isomers, computed (isolated molecules, 298.15 K)**

C8H10ClN (±1.9 kJ/mol):

isomer: enthalpy above the lowest of these (kJ/mol)
NCCc1ccc(Cl)cc1: 0.0
C#CCCC[C@H](Cl)CC#N: 177.4
C=C[C@H](Cl)N/C=C\C#CC: 247.3
C#C/C=C\N[C@H](C=C)CCl: 273.4

C9H14O2S (±0.9 kJ/mol):

C=C/C=C/CO[C@H](C=C)[S@](C)=O: 0.0
C=C/C=C\CO[C@H](C=C)[S@](C)=O: 1.6
C=C/C=C/CO[C@H](C=C)[S@@](C)=O: 5.1
C=C/C=C\CO[C@H](C=C)[S@@](C)=O: 7.6

C13H16O (±1 kJ/mol):

C=C(/C=C/CCO)c1ccc(C)cc1: 0.0
C=C(/C=C\CCO)c1ccc(C)cc1: 12.5